## Geometry (calculated, isolated molecules, Å, at the energy minimum)

33
C10H15F3N4O
C 3.3353 -1.4596 -1.9150
C -0.4686 0.0747 0.1085
N 1.9783 -0.3578 -0.0822
H 4.1770 -1.9490 -1.4711
C -2.9186 0.5438 0.3131
H -0.6042 2.6869 -1.1239
H -2.8320 0.1178 2.4157
H 1.0361 1.3922 -0.7233
F 3.8768 0.5469 0.8416
C 0.9318 0.6731 0.0847
H -3.6634 1.3302 0.4502
H -2.0309 -2.1616 2.0000
C -1.5350 1.1770 0.1633
H -0.6209 -0.5005 -0.8091
C 2.3186 -0.7269 -1.3655
F 2.4208 -0.3752 2.1180
O 1.4990 -0.3229 -2.3222
H 1.1306 1.1900 1.0219
C -0.6283 -0.8728 1.2925
H -0.4301 -0.3073 2.2195
H -2.3551 2.7788 -1.0295
H -3.9542 -0.9137 1.5155
C -1.5117 2.0889 -1.0586
N -1.9591 -1.4564 1.2799
H -1.3428 1.7796 1.0611
H 0.1069 -1.6746 1.2320
H -1.5931 1.4988 -1.9729
C -2.9773 -0.4336 1.4728
C 2.9716 -0.4429 0.9103
H -3.1657 0.0113 -0.6088
N 3.0983 -1.4849 -3.2624
N 2.0681 -0.8630 -3.5763
F 3.6419 -1.5872 0.8205

Structure: C[C@H]1CCNC[C@@H]1CN(c1cnno1)C(F)(F)F